Calculated conformers (isolated molecules, atoms numbered as in the SMILES, hydrogens last, ±0.1 kcal/mol)

**CS(=O)(=O)[C@@]1(F)CN[C@@](Cl)(OC(=O)c2noc(C(F)F)n2)[C@H]1C#N**

conformer: shape | energy above the lowest (kcal/mol)
- 1: C1-S2-C5-F6 51°; N8-C9-O11-C12 -52°; C9-O11-C12-O13 1°; O11-C12-C14-N15 11°; O16-C17-C18-F19 132°; hydrogen bond N8-H···O13 2.20 Å | 0.00
- 2: C1-S2-C5-F6 62°; N8-C9-O11-C12 -53°; C9-O11-C12-O13 3°; O11-C12-C14-N15 7°; O16-C17-C18-F19 69°; hydrogen bond N8-H···O13 2.19 Å | 1.13
- 3: C1-S2-C5-F6 -47°; N8-C9-O11-C12 -53°; C9-O11-C12-O13 3°; O11-C12-C14-N15 10°; O16-C17-C18-F19 58°; hydrogen bond N8-H···O13 2.19 Å | 1.25
- 4: C1-S2-C5-F6 -47°; N8-C9-O11-C12 -52°; C9-O11-C12-O13 1°; O11-C12-C14-N15 -179°; O16-C17-C18-F19 -65°; hydrogen bond N8-H···O13 2.19 Å | 1.36
- 5: C1-S2-C5-F6 174°; N8-C9-O11-C12 -56°; C9-O11-C12-O13 2°; O11-C12-C14-N15 176°; O16-C17-C18-F19 -47°; hydrogen bond N8-H···O13 2.26 Å | 2.28

**CS(=O)(=O)[C@@]1(F)CN[C@](Cl)(OC(=O)c2noc(C(F)F)n2)[C@@H]1C#N**

- 1: C1-S2-C5-F6 49°; N8-C9-O11-C12 54°; C9-O11-C12-O13 -2°; O11-C12-C14-N15 -3°; O16-C17-C18-F19 -60°; hydrogen bond N8-H···O13 2.23 Å | 0.00
- 2: C1-S2-C5-F6 50°; N8-C9-O11-C12 54°; C9-O11-C12-O13 -2°; O11-C12-C14-N15 174°; O16-C17-C18-F19 -60°; hydrogen bond N8-H···O13 2.23 Å | 0.18
- 3: C1-S2-C5-F6 50°; N8-C9-O11-C12 54°; C9-O11-C12-O13 -2°; O11-C12-C14-N15 -177°; O16-C17-C18-F19 -60°; hydrogen bond N8-H···O13 2.24 Å | 0.18

**CS(=O)(=O)[C@@]1(F)CN[C@](Cl)(OC(=O)c2noc(C(F)F)n2)[C@H]1C#N**

- 1: C1-S2-C5-F6 50°; N8-C9-O11-C12 56°; C9-O11-C12-O13 -2°; O11-C12-C14-N15 4°; O16-C17-C18-F19 -58°; hydrogen bond N8-H···O13 2.24 Å | 0.00
- 2: C1-S2-C5-F6 50°; N8-C9-O11-C12 55°; C9-O11-C12-O13 -3°; O11-C12-C14-N15 179°; O16-C17-C18-F19 52°; hydrogen bond N8-H···O13 2.24 Å | 0.44
- 3: C1-S2-C5-F6 173°; N8-C9-O11-C12 55°; C9-O11-C12-O13 -4°; O11-C12-C14-N15 -4°; O16-C17-C18-F19 -63°; hydrogen bond N8-H···O13 2.22 Å | 3.17
- 4: C1-S2-C5-F6 64°; N8-C9-O11-C12 53°; C9-O11-C12-O13 -1°; O11-C12-C14-N15 -1°; O16-C17-C18-F19 60°; hydrogen bond N8-H···O13 2.27 Å | 3.56

**CS(=O)(=O)[C@@]1(F)SCC[C@@H]1S**

- 1: C1-S2-C5-F6 39°; C9-C10-S11-H20 -61° | 0.00
- 2: C1-S2-C5-F6 -62°; C9-C10-S11-H20 -179° | 0.84
- 3: C1-S2-C5-F6 -63°; C9-C10-S11-H20 -174° | 1.26
- 4: C1-S2-C5-F6 -63°; C9-C10-S11-H20 58° | 2.61
- 5: C1-S2-C5-F6 -178°; C9-C10-S11-H20 -171° | 3.95

**CS(=O)(=O)[C@@]1(F)SCC[C@H]1S**

- 1: C1-S2-C5-F6 37°; C9-C10-S11-H20 56° | 0.00
- 2: C1-S2-C5-F6 -45°; C9-C10-S11-H20 -180° | 1.56
- 3: C1-S2-C5-F6 -158°; C9-C10-S11-H20 -170° | 2.18
- 4: C1-S2-C5-F6 65°; C9-C10-S11-H20 92° | 2.65
- 5: C1-S2-C5-F6 -54°; C9-C10-S11-H20 -64° | 3.24

**CS(=O)(=O)C1(S(C)(=O)=O)O[C@@H]([N+](=O)[O-])C[C@@H](F)[C@@]1(N)S(C)(=O)=O**

- 1: C1-S2-C5-S6 70°; S2-C5-S6-C7 -159°; O10-C11-N12-O13 -170°; C16-C18-N19-H34 -49°; C16-C18-S20-C21 -59°; S2 on C5 axial; S6 on C5 equatorial; N12 on C11 equatorial; F17 on C16 equatorial; N19 on C18 equatorial; S20 on C18 axial | 0.00
- 2: C1-S2-C5-S6 -39°; S2-C5-S6-C7 -154°; O10-C11-N12-O13 -172°; C16-C18-N19-H34 167°; C16-C18-S20-C21 -53°; S2 on C5 axial; S6 on C5 equatorial; N12 on C11 equatorial; F17 on C16 equatorial; N19 on C18 equatorial; S20 on C18 axial; hydrogen bond N19-H···O9 2.30 Å | 0.55
- 3: C1-S2-C5-S6 -180°; S2-C5-S6-C7 26°; O10-C11-N12-O13 -172°; C16-C18-N19-H34 179°; C16-C18-S20-C21 -175°; hydrogen bond N19-H···O9 2.04 Å | 1.01
- 4: C1-S2-C5-S6 -57°; S2-C5-S6-C7 -51°; O10-C11-N12-O13 27°; C16-C18-N19-H34 169°; C16-C18-S20-C21 75°; S2 on C5 axial; S6 on C5 equatorial; N12 on C11 equatorial; F17 on C16 equatorial; N19 on C18 equatorial; S20 on C18 axial | 3.91
- 5: C1-S2-C5-S6 -51°; S2-C5-S6-C7 -53°; O10-C11-N12-O13 -1°; C16-C18-N19-H34 165°; C16-C18-S20-C21 -53°; S2 on C5 axial; S6 on C5 equatorial; N12 on C11 equatorial; F17 on C16 equatorial; N19 on C18 equatorial; S20 on C18 axial | 4.09